# Geometry and vibrations, calculated (isolated molecules, Å, at the energy minimum)

## C#CC[C@@](O)(OC)S(C)(=O)=O, C6H10O4S

21
C#CC[C@@](O)(OC)S(C)(=O)=O
C -0.41 -1.09 -2.65
C -0.83 -0.40 -1.77
C -1.36 0.43 -0.68
C -0.46 0.46 0.55
O -1.17 1.11 1.54
O 0.04 -0.77 0.94
C -0.95 -1.75 1.25
S 1.06 1.48 0.27
C 2.28 0.38 -0.33
O 1.43 1.90 1.60
O 0.77 2.46 -0.73
H -0.04 -1.69 -3.45
H -1.49 1.45 -1.02
H -2.33 0.05 -0.36
H -0.53 1.42 2.20
H -1.46 -2.09 0.35
H -1.68 -1.34 1.96
H -0.43 -2.58 1.70
H 2.49 -0.37 0.42
H 3.15 1.00 -0.53
H 1.92 -0.07 -1.25

Vibrational wavenumbers, cm⁻¹: 60, 81, 110, 136, 173, 194, 201, 236, 267, 306, 310, 346, 349, 366, 381, 446, 501, 524, 558, 644, 649, 666, 704, 790, 846, 975, 979, 986, 1030, 1077, 1136, 1150, 1180, 1186, 1231, 1279, 1348, 1352, 1363, 1421, 1452, 1464, 1466, 1478, 1510, 1520, 2182, 3041, 3067, 3068, 3120, 3124, 3163, 3172, 3200, 3460, 3697
Zero-point energy: 4.384 eV
Entropy at 298.15 K (vibrations below 60 cm^-1 counted as 60): 455.4 J/(mol K)
Rotational constants (GHz): 1.276, 0.941, 0.755

## CS[C@@H]1CCCC[C@H]1C(C)(C)C, C11H22S

34
CS[C@@H]1CCCC[C@H]1C(C)(C)C
C 2.87 -1.36 1.73
S 1.71 -1.69 0.40
C 0.43 -0.46 0.81
C -0.32 -0.92 2.07
C -1.31 0.12 2.56
C -2.29 0.45 1.46
C -1.57 0.88 0.19
C -0.55 -0.15 -0.34
C 0.09 0.30 -1.69
C 1.29 1.22 -1.47
C -0.93 1.07 -2.55
C 0.51 -0.91 -2.53
H 2.47 -1.62 2.71
H 3.17 -0.31 1.72
H 3.75 -1.97 1.54
H 0.97 0.47 1.04
H -0.84 -1.85 1.82
H 0.40 -1.16 2.85
H -1.82 -0.25 3.45
H -0.77 1.03 2.86
H -2.89 -0.44 1.24
H -2.99 1.23 1.77
H -2.31 1.08 -0.58
H -1.04 1.83 0.38
H -1.11 -1.08 -0.55
H 1.65 1.60 -2.43
H 1.03 2.08 -0.86
H 2.11 0.69 -0.99
H -1.85 0.50 -2.69
H -1.18 2.04 -2.13
H -0.50 1.24 -3.54
H 0.91 -0.58 -3.49
H 1.27 -1.51 -2.04
H -0.35 -1.55 -2.73

Vibrational wavenumbers, cm⁻¹: 39, 77, 91, 141, 169, 185, 210, 237, 261, 268, 292, 302, 338, 352, 360, 363, 403, 426, 461, 464, 495, 552, 738, 754, 766, 822, 861, 877, 910, 945, 949, 954, 959, 964, 974, 984, 1025, 1037, 1048, 1073, 1084, 1117, 1126, 1137, 1208, 1227, 1246, 1260, 1270, 1291, 1302, 1326, 1343, 1357, 1364, 1372, 1378, 1386, 1396, 1400, 1404, 1428, 1476, 1483, 1484, 1489, 1492, 1494, 1497, 1501, 1508, 1511, 1522, 1532, 2986, 3008, 3016, 3018, 3022, 3024, 3026, 3030, 3033, 3038, 3072, 3077, 3090, 3090, 3093, 3100, 3111, 3116, 3117, 3124, 3141, 3153
Zero-point energy: 8.494 eV
Entropy at 298.15 K (vibrations below 60 cm^-1 counted as 60): 480.8 J/(mol K)
Rotational constants (GHz): 0.877, 0.767, 0.474